Bonds broken and formed (computed, isolated molecules, 298.15 K, bond dissociation enthalpies in kJ/mol, ±2 kJ/mol)

CC#CCC(C)C + hydrogen peroxide, OO → CC(C)CC#CO + methanol, CO: ΔH -155 kJ/mol
  broken: C-C in CC#CCC(C)C 523, O-O in hydrogen peroxide, OO 210
  formed: C-O in CC(C)CC#CO 504, C-O in methanol, CO 384

Cn1c(N)nnc1O + chlorine, ClCl → NCl + Cn1c(O)nnc1Cl: ΔH 36 kJ/mol
  broken: N-C in Cn1c(N)nnc1O 468, Cl-Cl in chlorine, ClCl 242
  formed: N-Cl in NCl 256, C-Cl in Cn1c(O)nnc1Cl 418